Calculated conformers of OCc1cnc(Cl)cn1 (gas phase, atoms numbered as in the SMILES, hydrogens last, from a machine-learned potential, ±0.1 kcal/mol)

| conformer | shape | energy above the lowest (kcal/mol) |
| --- | --- | --- |
| 1 | H10-O1-C2-C3 1°; O1-C2-C3-C4 179°; hydrogen bond O1-H···N9 2.02 Å | 0.00 |
| 2 | H10-O1-C2-C3 179°; O1-C2-C3-C4 -1° | 0.83 |